Conformers (calculated, gas phase, atoms numbered as in the SMILES, hydrogens last, ±0.004 eV):

**C#Cc1cn(C(=O)NC2CCCCCC2)nn1**

{"conformer": "1", "shape": "C4-N5-C6-O7 2°; N5-C6-N8-C9 -178°; C6-N8-C9-C10 -154°", "relative_energy_ev": 0.000}
{"conformer": "2", "shape": "C4-N5-C6-O7 -1°; N5-C6-N8-C9 176°; C6-N8-C9-C10 -81°", "relative_energy_ev": 0.015}
{"conformer": "3", "shape": "C4-N5-C6-O7 -1°; N5-C6-N8-C9 175°; C6-N8-C9-C10 -80°", "relative_energy_ev": 0.022}
{"conformer": "4", "shape": "C4-N5-C6-O7 2°; N5-C6-N8-C9 -179°; C6-N8-C9-C10 80°", "relative_energy_ev": 0.043}
{"conformer": "5", "shape": "C4-N5-C6-O7 -1°; N5-C6-N8-C9 179°; C6-N8-C9-C10 62°", "relative_energy_ev": 0.065}

**C#Cc1cn(CC[C@@]23CCCC[C@@H]2OCOCCC3)c([N+](=O)[O-])n1**

{"conformer": "1", "shape": "C4-N5-C6-C7 97°; N5-C6-C7-C8 173°; C6-C7-C8-C9 48°; N5-C20-N21-O22 -177°; C7 on C8 axial; C19 on C8 equatorial; O14 on C13 axial", "relative_energy_ev": 0.000}
{"conformer": "2", "shape": "C4-N5-C6-C7 94°; N5-C6-C7-C8 -170°; C6-C7-C8-C9 71°; N5-C20-N21-O22 -178°; C7 on C8 equatorial; C19 on C8 axial; O14 on C13 equatorial", "relative_energy_ev": 0.136}
{"conformer": "3", "shape": "C4-N5-C6-C7 98°; N5-C6-C7-C8 174°; C6-C7-C8-C9 49°; N5-C20-N21-O22 -2°; C7 on C8 axial; C19 on C8 equatorial; O14 on C13 axial", "relative_energy_ev": 0.154}
{"conformer": "4", "shape": "C4-N5-C6-C7 -114°; N5-C6-C7-C8 76°; C6-C7-C8-C9 61°; N5-C20-N21-O22 21°; C7 on C8 equatorial; C19 on C8 axial; O14 on C13 equatorial", "relative_energy_ev": 0.168}
{"conformer": "5", "shape": "C4-N5-C6-C7 -94°; N5-C6-C7-C8 -175°; C6-C7-C8-C9 61°; N5-C20-N21-O22 -8°", "relative_energy_ev": 0.171}